# Computed geometry (gas phase, Å, at the energy minimum)

30
C11H13ClO5
H 0.489 -2.448 -1.410
H 3.209 0.044 0.781
C -0.851 0.005 -0.905
H -2.779 0.926 -0.994
H 0.202 0.053 3.568
C -1.395 -1.075 0.002
H 2.195 -0.383 2.174
O -1.002 0.307 1.895
O 1.558 -1.154 0.422
H 1.635 0.843 1.012
H -1.541 -0.063 3.866
C -1.363 2.045 -2.132
C 0.482 0.084 -1.343
C 1.546 -0.935 -0.976
C -0.771 0.458 3.304
O 1.383 -2.141 -1.625
H -0.810 1.524 3.490
H -0.866 -2.873 0.378
O -1.074 -2.380 -0.429
C 2.182 -0.098 1.126
H 2.523 -0.547 -1.282
C -1.008 -0.951 1.469
C -1.748 0.986 -1.319
Cl 0.471 3.406 -3.571
O -0.828 -1.918 2.167
C -0.046 2.107 -2.553
C 0.869 1.137 -2.166
H 1.892 1.204 -2.510
H -2.486 -0.962 -0.002
H -2.071 2.800 -2.439

Structure: COC(=O)[C@H](O)c1ccc(Cl)cc1[C@H](O)OC

25
C10H10N4O
C -0.360 -2.440 1.265
H 0.128 -4.457 0.764
N -0.931 2.363 -0.639
C -0.661 -3.393 -0.931
N 0.904 1.641 0.706
C -1.371 1.037 1.312
C -1.160 -2.180 -1.378
H 3.695 2.504 -0.585
O -0.930 -0.231 1.742
H -2.343 0.987 0.820
C -0.262 -3.517 0.400
C -1.267 -1.085 -0.519
H -1.468 1.627 2.222
H 1.829 3.516 -1.916
C 1.720 2.267 -0.124
H -0.057 -2.517 2.299
C 1.191 2.978 -1.227
H -1.473 -2.069 -2.406
H 3.362 1.584 0.826
N 3.050 2.244 0.136
H -1.656 -0.151 -0.897
C -0.864 -1.222 0.806
N -0.098 3.023 -1.463
H -0.582 -4.234 -1.605
C -0.394 1.724 0.390

Structure: Nc1cnnc(COc2ccccc2)n1

19
C4H10O2S3
H 0.914 -1.504 -1.207
H -1.017 -2.023 2.389
H -1.773 -0.936 3.585
S 0.509 0.666 -2.028
C 0.310 -0.668 -0.859
H -2.765 -2.099 2.686
C 2.238 1.021 -1.988
S -2.241 -0.246 1.326
O -0.193 1.813 -1.526
C -1.903 -1.439 2.629
H 2.789 0.142 -2.310
O 0.184 0.137 -3.320
H 2.382 1.836 -2.694
H -0.818 1.520 0.689
C -0.694 0.662 1.345
H 2.517 1.326 -0.984
H -0.465 1.006 2.353
S 0.772 -0.275 0.826
H -0.747 -0.940 -0.911

Structure: CSCSCS(C)(=O)=O

14
C4H4FNO4
O 0.690 1.256 -0.957
C 0.464 -0.900 -1.898
N -1.357 1.257 1.287
H -0.459 -0.727 -2.450
F 0.478 -2.201 -1.442
C 0.386 -0.477 0.655
H 1.319 -0.740 -2.553
C 0.037 0.631 1.597
O -1.667 2.242 1.914
H -0.372 -1.257 0.676
H 1.336 -0.905 0.972
O -2.026 0.678 0.440
C 0.528 0.079 -0.749
O 0.643 1.064 2.510

Structure: O=C(CF)CC(=O)[N+](=O)[O-]

19
C7H6F3NO2
H -1.208 -1.998 1.882
C 1.458 0.608 -0.047
H 2.139 -0.228 -0.160
C -0.133 -2.545 -1.555
O 1.087 -0.989 2.189
F 1.052 3.371 0.304
F -0.132 2.563 -1.299
F 1.701 3.592 -1.729
C 1.102 2.783 -0.877
H -1.807 -0.339 2.013
C -0.874 -1.877 -0.879
C 0.230 -0.508 1.493
O 1.847 1.632 -0.852
H 0.499 -3.145 -2.162
C -1.187 -1.014 1.421
C -1.720 -1.056 -0.014
H -2.735 -1.454 -0.011
N 0.449 0.650 0.700
H -1.769 -0.045 -0.417

Structure: C#CCCC(=O)/N=C/OC(F)(F)F

26
C9H14O2S
C 0.891 -0.414 -3.693
H 1.557 1.572 0.513
C -0.522 -0.651 -3.251
C -0.319 0.717 0.098
H 0.422 -2.591 -3.766
H 1.469 -0.163 0.775
C 0.494 -1.743 -3.104
H 1.499 0.231 -3.079
O -0.036 0.182 -1.082
C -1.087 0.045 -2.048
H -1.465 1.038 -2.292
H -0.040 0.698 5.027
H 0.107 1.913 2.570
C -0.001 -0.166 3.064
H -1.257 -0.780 -4.035
H 1.086 -0.363 -4.753
H 1.648 1.147 2.919
H -1.899 -0.525 -1.594
H -0.985 -0.808 4.850
O 0.011 -1.269 2.565
C 0.693 1.009 2.403
H -1.571 0.727 4.165
C 0.937 0.775 0.928
S -1.789 1.259 0.558
H 0.846 -1.961 -2.107
C -0.688 0.119 4.370

Structure: CC(=O)CCC(=S)OCC1CC1